Reaction thermochemistry, computed (isolated molecules, 298.15 K, machine-learned potential, ±3 kJ/mol)

reaction                                                                                         reaction enthalpy (kJ/mol)  ΔG (kJ/mol)  log10 K
CS(=O)(=O)OC1CCCC1Cl + ClCl (chlorine) → CS(=O)(=O)OC1C(Cl)CCC1Cl + Cl (hydrogen chloride)       -116.3                      -114.0       20.0
CS(=O)(=O)OC1CCCC1Cl + N (ammonia) → NC1CCCC1Cl + CS(=O)(=O)O                                    4.9                         -1.7         0.3
CS(=O)(=O)OC1CCCC1Cl → CS(=O)(=O)OC1C=CCC1 + Cl (hydrogen chloride)                              57.9                        11.5         -2.0
CS(=O)(=O)OC1CCCC1Cl + O (water) → CS(=O)(=O)OC1CCCC1O + Cl (hydrogen chloride)                  12.9                        16.0         -2.8
CS(=O)(=O)OC1CCCC1Cl → CS(=O)(=O)OC1=CCCC1 + Cl (hydrogen chloride)                              65.7                        20.7         -3.6
CS(=O)(=O)OC1CCCC1Cl + O (water) → CS(=O)(=O)O + OC1CCCC1Cl                                      15.1                        8.3          -1.5
CS(=O)(=O)OC1CCCC1Cl + ClCl (chlorine) → CS(=O)(=O)OC1CCC(Cl)C1Cl + Cl (hydrogen chloride)       -119.3                      -114.9       20.1
CSC1CCCC1C + OO (hydrogen peroxide) → CC1CCCC1S(C)=O + O (water)                                 -225.6                      -216.3       37.9
CSC1CCCC1C + ClCl (chlorine) → CSC1C(C)CCC1Cl + Cl (hydrogen chloride)                           -135.3                      -129.5       22.7
CSC1CCCC1C + ClCl (chlorine) → CSC1CC(Cl)CC1C + Cl (hydrogen chloride)                           -133.3                      -127.1       22.3
CSC1CCCC1C(C)(C)C + ClCl (chlorine) → CSC1C(Cl)CCC1C(C)(C)C + Cl (hydrogen chloride)             -135.7                      -132.3       23.2
CSC1CCCC1C(C)(C)C + OO (hydrogen peroxide) → CS(=O)C1CCCC1C(C)(C)C + O (water)                   -221.7                      -214.9       37.6
CSC1CCCC1C(C)(C)C + ClCl (chlorine) → CSC1(Cl)CCCC1C(C)(C)C + Cl (hydrogen chloride)             -111.6                      -105.8       18.5
CSC1CCCC1C(C)(C)C + C (methane) → CC(C)C (isobutane) + CSC1CCCC1C                                17.8                        5.5          -1.0
CSC1CCCC1C(C)=O + CO (methanol) → COC(C)(O)C1CCCC1SC                                             -37.1                       22.6         -4.0
CSC1CCCC1C(C)=O + ClCl (chlorine) → CSC1C(Cl)CCC1C(C)=O + Cl (hydrogen chloride)                 -130.2                      -127.3       22.3
CSC1CCCC1C(C)=O + O (water) → CSC1CCCC1C(C)(O)O                                                  -27.4                       25.0         -4.4
CSC1CCCC1C(C)=O + C#N (hydrogen cyanide) → CSC1CCCC1C(C)(O)C#N                                   -48.4                       3.7          -0.7
CSC1CCCC1C(C)=O + NO (hydroxylamine) → CSC1CCCC1C(C)=NO + O (water)                              -40.9                       -35.6        6.2
CSC1CCCC1C(C)=O + [H][H] (hydrogen) → CSC1CCCC1C(C)O                                             -60.8                       -20.7        3.6
CSC1CCCC1C(C)=O + ClCl (chlorine) → CSC1CC(Cl)CC1C(C)=O + Cl (hydrogen chloride)                 -129.1                      -126.8       22.2
CSC1CCCC1C(C)=O + OO (hydrogen peroxide) → CC(=O)C1CCCC1S(C)=O + O (water)                       -227.6                      -220.9       38.7
CSC1CCCC1C(F)(F)F + C (methane) → CSC1CCCC1C + FC(F)F (fluoroform)                               40.9                        29.7         -5.2
CSC1CCCC1C(F)(F)F + ClCl (chlorine) → CSC1CC(Cl)CC1C(F)(F)F + Cl (hydrogen chloride)             -126.1                      -124.1       21.7
CSC1CCCC1C(F)(F)F + OO (hydrogen peroxide) → CS(=O)C1CCCC1C(F)(F)F + O (water)                   -222.1                      -215.6       37.8
CSC1CCCC1C(F)(F)F + ClCl (chlorine) → CSC1(Cl)CCCC1C(F)(F)F + Cl (hydrogen chloride)             -111.6                      -107.9       18.9
CSC1CCCC1C(N)=O + C (methane) → CSC1CCCC1C + NC=O (formamide)                                    42.7                        29.9         -5.2
CSC1CCCC1C(N)=O + ClCl (chlorine) → CSC1(Cl)CCCC1C(N)=O + Cl (hydrogen chloride)                 -123.2                      -118.2       20.7
CSC1CCCC1C(N)=O + OO (hydrogen peroxide) → CS(=O)C1CCCC1C(N)=O + O (water)                       -235.7                      -226.9       39.7
CSC1CCCC1C(N)=O + O (water) → CSC1CCCC1C(=O)O + N (ammonia)                                      9.9                         10.0         -1.8
CSC1CCCC1C(N)=O + ClCl (chlorine) → NC(=O)C1CCCC1SCCl + Cl (hydrogen chloride)                   -113.9                      -110.3       19.3
CSC1CCCC1C1CC1 + ClCl (chlorine) → CSC1(Cl)CCCC1C1CC1 + Cl (hydrogen chloride)                   -133.7                      -129.5       22.7
CSC1CCCC1C1CC1 + OO (hydrogen peroxide) → CS(=O)C1CCCC1C1CC1 + O (water)                         -224.5                      -217.1       38.0
CSC1CCCC1C1CC1 + ClCl (chlorine) → CSC1CC(Cl)CC1C1CC1 + Cl (hydrogen chloride)                   -131.1                      -129.3       22.7
CSC1CCCC1C1CC1 + [H][H] (hydrogen) → CCCC1CCCC1SC                                                -150.3                      -117.5       20.6
CSC1CCCC1C1CC1 + [H][H] (hydrogen) → CSC1CCCC1C(C)C                                              -156.9                      -122.2       21.4
CSC1CCCC1C=O + C (methane) → C=O (formaldehyde) + CSC1CCCC1C                                     45.6                        39.0         -6.8
CSC1CCCC1C=O + [H][H] (hydrogen) → CSC1CCCC1CO                                                   -73.9                       -36.0        6.3
CSC1CCCC1C=O + ClCl (chlorine) → CSC1CC(Cl)CC1C=O + Cl (hydrogen chloride)                       -128.1                      -124.9       21.9
CSC1CCCC1C=O + CO (methanol) → COC(O)C1CCCC1SC                                                   -56.0                       -0.5         0.1
CSC1CCCC1C=O + ClCl (chlorine) → CSC1C(Cl)CCC1C=O + Cl (hydrogen chloride)                       -129.0                      -126.0       22.1
CSC1CCCC1C=O + C#N (hydrogen cyanide) → CSC1CCCC1C(O)C#N                                         -63.0                       -14.7        2.6
CSC1CCCC1C=O + OO (hydrogen peroxide) → CSC1CCCC1C(=O)O + O (water)                              -369.4                      -362.7       63.5
CSC1CCCC1C=O + CN (methylamine) → CN=CC1CCCC1SC + O (water)                                      -18.4                       -11.9        2.1
CSC1CCCC1CN + C (methane) → CN (methylamine) + CSC1CCCC1C                                        20.1                        10.0         -1.7
CSC1CCCC1CN + OO (hydrogen peroxide) → CS(=O)C1CCCC1CN + O (water)                               -225.5                      -217.1       38.0
CSC1CCCC1CN + ClCl (chlorine) → NCC1CCCC1SCCl + Cl (hydrogen chloride)                           -122.2                      -115.1       20.2
CSC1CCCC1CN + ClCl (chlorine) → CSC1CC(Cl)CC1CN + Cl (hydrogen chloride)                         -134.0                      -131.1       23.0
CSC1CCCC1CO + ClCl (chlorine) → CSC1CC(Cl)CC1CO + Cl (hydrogen chloride)                         -128.9                      -125.1       21.9
CSC1CCCC1CO → C=C1CCCC1SC + O (water)                                                            30.0                        -17.1        3.0
CSC1CCCC1CO → CSC1CCCC1C=O + [H][H] (hydrogen)                                                   73.9                        36.0         -6.3
CSC1CCCC1CO + OO (hydrogen peroxide) → CS(=O)C1CCCC1CO + O (water)                               -232.1                      -223.1       39.1
CSC1CCCC1CO + ClCl (chlorine) → CSC1(Cl)CCCC1CO + Cl (hydrogen chloride)                         -131.9                      -128.0       22.4
CSC1CCCC1CO + C (methane) → CO (methanol) + CSC1CCCC1C                                           29.0                        17.4         -3.0
CSC1CCCC1Cc1ccccc1 + ClCl (chlorine) → CSC1CCCC1Cc1ccccc1Cl + Cl (hydrogen chloride)             -126.8                      -122.2       21.4
CSC1CCCC1Cc1ccccc1 + ClCl (chlorine) → CSC1CCCC1Cc1ccc(Cl)cc1 + Cl (hydrogen chloride)           -122.5                      -122.1       21.4
CSC1CCCC1Cc1ccccc1 + ClCl (chlorine) → CSC1C(Cl)CCC1Cc1ccccc1 + Cl (hydrogen chloride)           -133.5                      -130.3       22.8
CSC1CCCC1Cc1ccccc1 + ClCl (chlorine) → CSC1(Cl)CCCC1Cc1ccccc1 + Cl (hydrogen chloride)           -132.5                      -130.3       22.8
CSC1CCCC1Cc1ccccc1 + OO (hydrogen peroxide) → CS(=O)C1CCCC1Cc1ccccc1 + O (water)                 -225.4                      -217.9       38.2
CSC1CCCC1Cc1ccccc1 + O[N+](=O)[O-] (nitric acid) → CSC1CCCC1Cc1ccc([N+](=O)[O-])cc1 + O (water)  -129.4                      -124.7       21.8
CSC1CCCC1Cc1ccccc1 + O[N+](=O)[O-] (nitric acid) → CSC1CCCC1Cc1cccc([N+](=O)[O-])c1 + O (water)  -128.5                      -122.4       21.4
CSC1CCCC1Cc1ccccc1 + C (methane) → CSC1CCCC1C + Cc1ccccc1 (toluene)                              17.0                        -0.1         0.0
CSC1CCCC1F + OO (hydrogen peroxide) → CS(=O)C1CCCC1F + O (water)                                 -222.7                      -213.9       37.5
CSC1CCCC1F + ClCl (chlorine) → CSC1(Cl)CCCC1F + Cl (hydrogen chloride)                           -122.3                      -117.2       20.5
CSC1CCCC1F + ClCl (chlorine) → FC1CCCC1SCCl + Cl (hydrogen chloride)                             -113.5                      -110.1       19.3